Computed electron affinities of radicals (gas phase, 298.15 K, ±0.5 kcal/mol)

| radical | anion | electron affinity (kcal/mol) |
| --- | --- | --- |
| [NH]S(=O)(=O)c1ccc(Cl)cc1 | [NH-]S(=O)(=O)c1ccc(Cl)cc1 | 82.2 |